Computed enthalpies of isomers (isolated molecules, 298.15 K, ±0.011 eV)

**C10H20OS**

isomer,enthalpy above the lowest of these (eV)
CC(C)C(C)(C)[C@H]1SCC[C@H]1O,0.016
CC(C)C(C)(C)[C@H]1SCC[C@@H]1O,0.000

**C17H31NO2S2**

isomer,enthalpy above the lowest of these (eV)
C[C@H]1N[C@H](/C=C(/CCO)[C@H]2CCCCCCS2)S[C@H]1CCO,0.153
C[C@H]1N[C@@H](/C=C(/CCO)[C@H]2CCCCCCS2)S[C@H]1CCO,0.067
C[C@H]1N[C@@H](/C=C(/CCO)[C@H]2CCCCCCS2)S[C@@H]1CCO,0.044
C[C@H]1N[C@H](/C=C(\CCO)[C@@H]2CCCCCCS2)S[C@H]1CCO,0.000

**C9H12N2O**

isomer,enthalpy above the lowest of these (eV)
N#CCCC(=O)/N=C\C1CCC1,0.014
N#CCCC(=O)/N=C/C1CCC1,0.000

**C13H15NO4**

isomer,enthalpy above the lowest of these (eV)
COc1ccc(/C(O)=C\C(=O)CNC(C)=O)cc1,0.553
COc1ccc(/C(O)=C/C(=O)CNC(C)=O)cc1,0.000

**C9H13N3O5S**

isomer,enthalpy above the lowest of these (eV)
COC(=O)[C@@]1(S(N)(=O)=O)C[C@H](Oc2cnc[nH]2)C1,0.016
COC(=O)[C@@]1(S(N)(=O)=O)C[C@@H](Oc2cnc[nH]2)C1,0.000

**C5H7F3O2**

isomer,enthalpy above the lowest of these (eV)
OCCO/C=C\C(F)(F)F,0.142
OCCO/C=C/C(F)(F)F,0.000

**C10H8BrF3**

isomer,enthalpy above the lowest of these (eV)
FC(F)(F)C/C=C\c1cccc(Br)c1,0.067
FC(F)(F)C/C=C/c1cccc(Br)c1,0.000

**C16H28N2O**

isomer,enthalpy above the lowest of these (eV)
C[C@H]1CC[C@@H](C(=O)[C@H]2CCNC2)[C@H]2CCCNC[C@H]21,0.239
C[C@H]1CC[C@H](C(=O)[C@@H]2CCNC2)[C@@H]2CCCNC[C@H]21,0.059
C[C@H]1CC[C@H](C(=O)[C@@H]2CCNC2)[C@H]2CCCNC[C@H]21,0.045
C[C@H]1CC[C@H](C(=O)[C@@H]2CCNC2)[C@@H]2CCCNC[C@@H]21,0.000